# Geometry (computed, gas phase, Å, at the energy minimum)

10
C3H4ClFO
C 0.034 0.144 0.532
Cl -2.578 0.529 -0.022
H -1.053 -0.998 -0.945
O 1.739 -0.644 -0.987
H 0.085 1.166 0.909
C 1.401 -0.261 0.080
F 2.293 -0.140 1.082
H -0.706 0.664 -1.431
H -0.247 -0.485 1.377
C -0.969 0.025 -0.595

Structure: O=C(F)CCCl

33
C14H18O
C -1.018 -0.926 -1.105
C -0.676 -1.328 0.323
H 4.464 -0.885 -0.806
C 1.310 1.321 -0.528
H -0.117 -2.264 0.211
C -1.525 0.208 2.760
C 3.581 -0.265 -0.736
H -3.179 -1.275 2.741
H -1.142 1.306 0.961
H -1.644 -1.708 -1.557
H 2.604 -1.562 0.665
H 0.109 1.501 2.190
H -2.227 0.974 3.091
H -0.971 -0.102 3.653
H -2.603 -0.037 -2.960
C 2.531 -0.645 0.093
C 2.358 1.706 -1.358
C 1.381 0.137 0.208
H 0.426 1.939 -0.462
C -1.987 0.707 -2.444
O -1.708 0.305 -1.124
H 4.310 1.215 -2.113
H -1.064 0.853 -3.014
C -0.567 0.783 1.724
H -0.101 -0.845 -1.700
C -1.915 -1.630 1.118
H -2.527 -2.452 0.763
C -2.284 -0.965 2.214
H 2.285 2.628 -1.920
H 0.689 -0.918 1.895
C 3.496 0.915 -1.468
C 0.243 -0.339 1.078
H -2.531 1.646 -2.392

Structure: COC[C@@H]1C=CCC[C@@H]1c1ccccc1

15
C6H4O5
C -0.057 -1.042 1.317
O 0.146 0.164 -0.562
H 1.966 -2.407 -2.331
H 0.040 -1.864 2.002
H -0.992 3.493 -1.381
C 1.173 -2.041 -0.693
O -0.650 2.599 -1.253
C -0.989 2.247 -0.005
C -0.689 0.211 1.518
C -0.535 0.898 0.350
O 1.485 -1.666 -1.942
C 0.430 -1.014 0.042
O -1.601 2.952 0.755
O 1.466 -3.106 -0.212
H -1.193 0.577 2.394

Structure: O=C(O)c1ccc(C(=O)O)o1

10
C2N6O2
C 0.061 0.493 -0.398
N -0.064 1.550 0.587
N 0.239 0.653 -1.670
N -0.310 -2.120 2.032
N 0.163 -1.503 -1.271
N 0.006 -0.825 -0.092
N 0.297 -0.613 -2.181
C -0.166 -1.490 1.074
O 0.007 2.688 0.182
O -0.232 1.169 1.737

Structure: N#Cn1nnnc1[N+](=O)[O-]